Computed bond lengths and angles (isolated molecules, atoms numbered as in the SMILES, hydrogens last):

**CS[C@H]1NC[C@H](C(F)F)C[C@@H]1Cl**

bond,length (Å)
C1-S2,1.802
S2-C3,1.802
C3-N4,1.459
N4-C5,1.459
C5-C6,1.522
C6-C7,1.508
C7-F8,1.362
C7-F9,1.359
C6-C10,1.526
C10-C11,1.522
C11-Cl12,1.783
C11-C3,1.526

angle,value (degrees)
C1-S2-C3,100.8
S2-C3-N4,110.0
S2-C3-C11,115.5
N4-C3-C11,107.0
C3-N4-C5,112.5
N4-C5-C6,108.4
C5-C6-C7,111.0
C5-C6-C10,109.8
C7-C6-C10,111.8
C6-C7-F8,110.9
C6-C7-F9,110.4
F8-C7-F9,106.9
C6-C10-C11,110.1
C10-C11-Cl12,109.1

**CS[C@H]1NC[C@@H](C(F)F)C[C@@H]1Cl**

bond,length (Å)
C1-S2,1.801
S2-C3,1.805
C3-N4,1.455
N4-C5,1.455
C5-C6,1.532
C6-C7,1.509
C7-F8,1.358
C7-F9,1.367
C6-C10,1.531
C10-C11,1.525
C11-Cl12,1.790
C11-C3,1.528

angle,value (degrees)
C1-S2-C3,98.5
S2-C3-N4,109.7
S2-C3-C11,110.0
N4-C3-C11,111.4
C3-N4-C5,112.9
N4-C5-C6,114.6
C5-C6-C7,111.7
C5-C6-C10,110.1
C7-C6-C10,113.7
C6-C7-F8,110.5
C6-C7-F9,111.9
F8-C7-F9,106.5
C6-C10-C11,113.3
C10-C11-Cl12,107.9

**C#CCNc1cccc(C#C)c1**

bond,length (Å)
C1#C2,1.205
C2-C3,1.471
C3-N4,1.450
N4-C5,1.397
C5:C6,1.400
C6:C7,1.385
C7:C8,1.390
C8:C9,1.395
C9-C10,1.432
C10#C11,1.207
C9:C12,1.399
C12:C5,1.393

angle,value (degrees)
C1-C2-C3,178.2
C2-C3-N4,114.5
C3-N4-C5,119.8
N4-C5-C6,118.8
N4-C5-C12,122.2
C6-C5-C12,118.9
C5-C6-C7,120.6
C6-C7-C8,120.7
C7-C8-C9,119.1
C8-C9-C10,120.2
C8-C9-C12,120.4
C10-C9-C12,119.4
C9-C10-C11,179.9
C9-C12-C5,120.3

**CC(=O)CNCS(C)(=O)=O**

bond,length (Å)
C1-C2,1.497
C2=O3,1.213
C2-C4,1.520
C4-N5,1.450
N5-C6,1.431
C6-S7,1.807
S7-C8,1.764
S7=O9,1.441
S7=O10,1.435

angle,value (degrees)
C1-C2-O3,123.1
C1-C2-C4,116.7
O3-C2-C4,120.2
C2-C4-N5,113.5
C4-N5-C6,116.7
N5-C6-S7,118.4
C6-S7-C8,104.8
C6-S7-O9,107.9
C6-S7-O10,107.0
C8-S7-O9,107.9
C8-S7-O10,108.8
O9-S7-O10,119.6

**CC(=O)ON1C[C@H](C(C)C)CC1=O**

bond,length (Å)
C1-C2,1.494
C2=O3,1.195
C2-O4,1.379
O4-N5,1.390
N5-C6,1.452
C6-C7,1.536
C7-C8,1.531
C8-C9,1.526
C8-C10,1.525
C7-C11,1.536
C11-C12,1.513
C12=O13,1.206
C12-N5,1.383

angle,value (degrees)
C1-C2-O3,127.5
C1-C2-O4,109.3
O3-C2-O4,123.2
C2-O4-N5,112.9
O4-N5-C6,118.7
O4-N5-C12,117.1
C6-N5-C12,113.8
N5-C6-C7,100.9
C6-C7-C8,114.1
C6-C7-C11,103.9
C8-C7-C11,116.1
C7-C8-C9,114.0
C7-C8-C10,110.1
C9-C8-C10,110.0